**Electron affinities of radicals (calculated, isolated molecules, 298.15 K, ±0.5 kcal/mol)**

{"radical": "[O]Cc1ccc(S)cn1", "anion": "[O-]Cc1ccc(S)cn1", "electron_affinity_kcal_per_mol": 53.7}
{"radical": "OCc1ccc([S])cn1", "anion": "OCc1ccc([S-])cn1", "electron_affinity_kcal_per_mol": 63.6}
{"radical": "[NH]CNc1cccnc1", "anion": "[NH-]CNc1cccnc1", "electron_affinity_kcal_per_mol": 36.1}
{"radical": "NC[N]c1cccnc1", "anion": "NC[N-]c1cccnc1", "electron_affinity_kcal_per_mol": 45.4}
{"radical": "[CH2]C(=O)Nc1cccc2ccc(Cl)cc12", "anion": "[CH2-]C(=O)Nc1cccc2ccc(Cl)cc12", "electron_affinity_kcal_per_mol": 49.2}
{"radical": "CC(=O)[N]c1cccc2ccc(Cl)cc12", "anion": "CC(=O)[N-]c1cccc2ccc(Cl)cc12", "electron_affinity_kcal_per_mol": 65.3}
{"radical": "COC(=O)c1ccc2cccc(C[O])c2c1", "anion": "COC(=O)c1ccc2cccc(C[O-])c2c1", "electron_affinity_kcal_per_mol": 54.3}
{"radical": "N#C[C]1C(=O)OCC1c1ccc([N+](=O)[O-])cc1", "anion": "N#C[C-]1C(=O)OCC1c1ccc([N+](=O)[O-])cc1", "electron_affinity_kcal_per_mol": 77.5}